## Vibrations of N[C@H]1CCNCN[C@@H](S(=O)(=O)N[C@]23CC[C@H]2COCOC3)C1, C13H26N4O4S (calculated, isolated molecules, harmonic)

Frequencies (harmonic, cm-1): 24, 34, 36, 70, 90, 115, 127, 146, 157, 177, 199, 220, 235, 237, 256, 266, 281, 294, 304, 330, 337, 349, 365, 378, 401, 430, 436, 460, 484, 500, 508, 529, 555, 586, 610, 648, 663, 694, 708, 729, 748, 790, 798, 824, 863, 877, 890, 894, 912, 916, 934, 945, 951, 961, 1002, 1014, 1030, 1040, 1043, 1076, 1079, 1094, 1098, 1110, 1142, 1144, 1154, 1161, 1166, 1178, 1186, 1191, 1198, 1203, 1213, 1218, 1250, 1252, 1272, 1278, 1291, 1296, 1308, 1316, 1320, 1324, 1350, 1351, 1358, 1365, 1382, 1390, 1395, 1398, 1402, 1410, 1413, 1426, 1442, 1452, 1477, 1483, 1487, 1493, 1497, 1502, 1511, 1514, 1521, 1528, 1531, 1659, 2970, 2988, 3019, 3020, 3029, 3030, 3052, 3056, 3068, 3070, 3077, 3079, 3083, 3086, 3091, 3094, 3108, 3114, 3130, 3137, 3171, 3482, 3532, 3548, 3556, 3569
Zero-point energy: 11.395 eV
Entropy at 298.15 K (vibrations below 60 cm^-1 counted as 60): 617.2 J/(mol K)
Rotational constants (GHz): 0.519, 0.149, 0.140